**Enthalpies of homolysis (calculated, gas phase, 298.15 K, ±0.03 eV)**

C#Cc1cccc(S(=O)(=O)NC[N+](=O)[O-])c1

bond  radicals formed                                 enthalpy of homolysis (eV)
C-C   [C]#C + O=[N+]([O-])CNS(=O)(=O)c1c[c]ccc1       6.060
C-S   C#Cc1c[c]ccc1 + O=[N+]([O-])CN[S](=O)=O         3.752
N-S   C#Cc1cccc([S](=O)=O)c1 + [NH]C[N+](=O)[O-]      3.198
C-N   C#Cc1cccc(S([NH])(=O)=O)c1 + [CH2][N+](=O)[O-]  3.927
C-H   [C]#Cc1cccc(S(=O)(=O)NC[N+](=O)[O-])c1 + [H]    5.737
C-H   C#Cc1[c]ccc(S(=O)(=O)NC[N+](=O)[O-])c1 + [H]    4.967
C-H   C#Cc1c[c]cc(S(=O)(=O)NC[N+](=O)[O-])c1 + [H]    4.929
C-H   C#Cc1cc[c]c(S(=O)(=O)NC[N+](=O)[O-])c1 + [H]    4.983
N-H   C#Cc1cccc(S(=O)(=O)[N]C[N+](=O)[O-])c1 + [H]    4.649
C-H   C#Cc1cccc(S(=O)(=O)N[CH][N+](=O)[O-])c1 + [H]   3.927
C-H   C#Cc1[c]c(S(=O)(=O)NC[N+](=O)[O-])ccc1 + [H]    5.026
C-N   C#Cc1cccc(S(=O)(=O)N[CH2])c1 + O=[N+][O-]       2.478

C=CCNS(=O)(=O)c1cccc(Br)c1

bond  radicals formed                       enthalpy of homolysis (eV)
C-C   [CH]=C + [CH2]NS(=O)(=O)c1cccc(Br)c1  4.164
C-N   [CH2]C=C + [NH]S(=O)(=O)c1cccc(Br)c1  3.266
N-S   C=CC[NH] + O=[S](=O)c1cccc(Br)c1      3.266
C-S   C=CCN[S](=O)=O + Brc1c[c]ccc1         3.658
C-Br  C=CCNS(=O)(=O)c1c[c]ccc1 + [Br]       3.539
C-H   [CH]=CCNS(=O)(=O)c1cccc(Br)c1 + [H]   4.866
C-H   C=[C]CNS(=O)(=O)c1cccc(Br)c1 + [H]    4.773
C-H   C=C[CH]NS(=O)(=O)c1cccc(Br)c1 + [H]   3.510
N-H   C=CC[N]S(=O)(=O)c1cccc(Br)c1 + [H]    4.415
C-H   C=CCNS(=O)(=O)c1[c]ccc(Br)c1 + [H]    4.987
C-H   C=CCNS(=O)(=O)c1c[c]cc(Br)c1 + [H]    4.912
C-H   C=CCNS(=O)(=O)c1cc[c]c(Br)c1 + [H]    4.961
C-H   C=CCNS(=O)(=O)c1[c]c(Br)ccc1 + [H]    5.007

C=CCNS(=O)(=O)c1cccc(C#N)c1

bond  radicals formed                        enthalpy of homolysis (eV)
C-C   [CH]=C + [CH2]NS(=O)(=O)c1cccc(C#N)c1  4.166
C-N   [CH2]C=C + N#Cc1cccc(S([NH])(=O)=O)c1  3.276
N-S   C=CC[NH] + N#Cc1cccc([S](=O)=O)c1      3.287
C-S   C=CCN[S](=O)=O + N#Cc1c[c]ccc1         3.644
C-C   C=CCNS(=O)(=O)c1c[c]ccc1 + [C]#N       5.735
C-H   [CH]=CCNS(=O)(=O)c1cccc(C#N)c1 + [H]   4.841
C-H   C=[C]CNS(=O)(=O)c1cccc(C#N)c1 + [H]    4.781
C-H   C=C[CH]NS(=O)(=O)c1cccc(C#N)c1 + [H]   3.516
N-H   C=CC[N]S(=O)(=O)c1cccc(C#N)c1 + [H]    4.420
C-H   C=CCNS(=O)(=O)c1[c]ccc(C#N)c1 + [H]    4.978
C-H   C=CCNS(=O)(=O)c1c[c]cc(C#N)c1 + [H]    4.936
C-H   C=CCNS(=O)(=O)c1cc[c]c(C#N)c1 + [H]    4.985
C-H   C=CCNS(=O)(=O)c1[c]c(C#N)ccc1 + [H]    5.026

C=CCNS(=O)(=O)c1cccc(C(=O)O)c1

bond  radicals formed                           enthalpy of homolysis (eV)
C-C   [CH]=C + [CH2]NS(=O)(=O)c1cccc(C(=O)O)c1  4.162
C-N   [CH2]C=C + [NH]S(=O)(=O)c1cccc(C(=O)O)c1  3.261
N-S   C=CC[NH] + O=C(O)c1cccc([S](=O)=O)c1      3.263
C-S   C=CCN[S](=O)=O + O=C(O)c1c[c]ccc1         3.671
C-C   C=CCNS(=O)(=O)c1c[c]ccc1 + O=[C]O         4.613
C-O   C=CCNS(=O)(=O)c1cccc([C]=O)c1 + [OH]      4.777
C-H   [CH]=CCNS(=O)(=O)c1cccc(C(=O)O)c1 + [H]   4.838
C-H   C=[C]CNS(=O)(=O)c1cccc(C(=O)O)c1 + [H]    4.773
C-H   C=C[CH]NS(=O)(=O)c1cccc(C(=O)O)c1 + [H]   3.508
N-H   C=CC[N]S(=O)(=O)c1cccc(C(=O)O)c1 + [H]    4.410
C-H   C=CCNS(=O)(=O)c1[c]ccc(C(=O)O)c1 + [H]    4.967
C-H   C=CCNS(=O)(=O)c1c[c]cc(C(=O)O)c1 + [H]    4.926
C-H   C=CCNS(=O)(=O)c1cc[c]c(C(=O)O)c1 + [H]    4.963
O-H   C=CCNS(=O)(=O)c1cccc(C([O])=O)c1 + [H]    4.787
C-H   C=CCNS(=O)(=O)c1[c]c(C(=O)O)ccc1 + [H]    4.997

C=CCNS(=O)(=O)c1cccc(C(C)(C)C)c1

bond  radicals formed                             enthalpy of homolysis (eV)
C-C   [CH]=C + [CH2]NS(=O)(=O)c1cccc(C(C)(C)C)c1  4.156
C-N   [CH2]C=C + CC(C)(C)c1cccc(S([NH])(=O)=O)c1  3.246
N-S   C=CC[NH] + CC(C)(C)c1cccc([S](=O)=O)c1      3.236
C-S   C=CCN[S](=O)=O + CC(C)(C)c1c[c]ccc1         3.716
C-C   C=CCNS(=O)(=O)c1c[c]ccc1 + C[C](C)C         4.313
C-C   C=CCNS(=O)(=O)c1cccc([C](C)C)c1 + [CH3]     3.307
C-H   [CH]=CCNS(=O)(=O)c1cccc(C(C)(C)C)c1 + [H]   4.835
C-H   C=[C]CNS(=O)(=O)c1cccc(C(C)(C)C)c1 + [H]    4.748
C-H   C=C[CH]NS(=O)(=O)c1cccc(C(C)(C)C)c1 + [H]   3.496
N-H   C=CC[N]S(=O)(=O)c1cccc(C(C)(C)C)c1 + [H]    4.401
C-H   C=CCNS(=O)(=O)c1[c]ccc(C(C)(C)C)c1 + [H]    4.973
C-H   C=CCNS(=O)(=O)c1c[c]cc(C(C)(C)C)c1 + [H]    4.893
C-H   C=CCNS(=O)(=O)c1cc[c]c(C(C)(C)C)c1 + [H]    4.844
C-H   [CH2]C(C)(C)c1cccc(S(=O)(=O)NCC=C)c1 + [H]  4.446
C-H   C=CCNS(=O)(=O)c1[c]c(C(C)(C)C)ccc1 + [H]    4.888

C=CCNS(=O)(=O)c1cccc(C(C)=O)c1

bond  radicals formed                           enthalpy of homolysis (eV)
C-C   [CH]=C + [CH2]NS(=O)(=O)c1cccc(C(C)=O)c1  4.158
C-N   [CH2]C=C + CC(=O)c1cccc(S([NH])(=O)=O)c1  3.255
N-S   C=CC[NH] + CC(=O)c1cccc([S](=O)=O)c1      3.256
C-S   C=CCN[S](=O)=O + CC(=O)c1c[c]ccc1         3.682
C-C   C=CCNS(=O)(=O)c1c[c]ccc1 + C[C]=O         4.245
C-C   C=CCNS(=O)(=O)c1cccc([C]=O)c1 + [CH3]     3.733
C-H   [CH]=CCNS(=O)(=O)c1cccc(C(C)=O)c1 + [H]   4.863
C-H   C=[C]CNS(=O)(=O)c1cccc(C(C)=O)c1 + [H]    4.775
C-H   C=C[CH]NS(=O)(=O)c1cccc(C(C)=O)c1 + [H]   3.506
N-H   C=CC[N]S(=O)(=O)c1cccc(C(C)=O)c1 + [H]    4.502
C-H   C=CCNS(=O)(=O)c1[c]ccc(C(C)=O)c1 + [H]    4.958
C-H   C=CCNS(=O)(=O)c1c[c]cc(C(C)=O)c1 + [H]    4.910
C-H   C=CCNS(=O)(=O)c1cc[c]c(C(C)=O)c1 + [H]    4.892
C-H   [CH2]C(=O)c1cccc(S(=O)(=O)NCC=C)c1 + [H]  4.183
C-H   C=CCNS(=O)(=O)c1[c]c(C(C)=O)ccc1 + [H]    4.919

C=CCNS(=O)(=O)c1cccc(C(N)=O)c1

bond  radicals formed                           enthalpy of homolysis (eV)
C-C   [CH]=C + [CH2]NS(=O)(=O)c1cccc(C(N)=O)c1  4.149
C-N   [CH2]C=C + [NH]S(=O)(=O)c1cccc(C(N)=O)c1  3.250
N-S   C=CC[NH] + NC(=O)c1cccc([S](=O)=O)c1      3.248
C-S   C=CCN[S](=O)=O + NC(=O)c1c[c]ccc1         3.688
C-C   C=CCNS(=O)(=O)c1c[c]ccc1 + N[C]=O         4.360
C-N   C=CCNS(=O)(=O)c1cccc([C]=O)c1 + [NH2]     4.297
C-H   [CH]=CCNS(=O)(=O)c1cccc(C(N)=O)c1 + [H]   4.820
C-H   C=[C]CNS(=O)(=O)c1cccc(C(N)=O)c1 + [H]    4.756
C-H   C=C[CH]NS(=O)(=O)c1cccc(C(N)=O)c1 + [H]   3.497
N-H   C=CC[N]S(=O)(=O)c1cccc(C(N)=O)c1 + [H]    4.484
C-H   C=CCNS(=O)(=O)c1[c]ccc(C(N)=O)c1 + [H]    4.963
C-H   C=CCNS(=O)(=O)c1c[c]cc(C(N)=O)c1 + [H]    4.895
C-H   C=CCNS(=O)(=O)c1cc[c]c(C(N)=O)c1 + [H]    4.849
N-H   C=CCNS(=O)(=O)c1cccc(C([NH])=O)c1 + [H]   4.810
C-H   C=CCNS(=O)(=O)c1[c]c(C(N)=O)ccc1 + [H]    4.883

C=CCNS(=O)(=O)c1cccc(C2CC2)c1

bond  radicals formed                          enthalpy of homolysis (eV)
C-C   [CH]=C + [CH2]NS(=O)(=O)c1cccc(C2CC2)c1  4.121
C-N   [CH2]C=C + [NH]S(=O)(=O)c1cccc(C2CC2)c1  3.207
N-S   C=CC[NH] + O=[S](=O)c1cccc(C2CC2)c1      3.199
C-S   C=CCN[S](=O)=O + [c]1cccc(C2CC2)c1       3.668
C-C   C=CCNS(=O)(=O)c1c[c]ccc1 + [CH]1CC1      4.880
C-H   [CH]=CCNS(=O)(=O)c1cccc(C2CC2)c1 + [H]   4.841
C-H   C=[C]CNS(=O)(=O)c1cccc(C2CC2)c1 + [H]    4.725
C-H   C=C[CH]NS(=O)(=O)c1cccc(C2CC2)c1 + [H]   3.457
N-H   C=CC[N]S(=O)(=O)c1cccc(C2CC2)c1 + [H]    4.408
C-H   C=CCNS(=O)(=O)c1[c]ccc(C2CC2)c1 + [H]    4.937
C-H   C=CCNS(=O)(=O)c1c[c]cc(C2CC2)c1 + [H]    4.897
C-H   C=CCNS(=O)(=O)c1cc[c]c(C2CC2)c1 + [H]    4.874
C-H   C=CCNS(=O)(=O)c1cccc([C]2CC2)c1 + [H]    4.207
C-H   C=CCNS(=O)(=O)c1cccc(C2[CH]C2)c1 + [H]   4.727
C-H   C=CCNS(=O)(=O)c1[c]c(C2CC2)ccc1 + [H]    4.967